## Calculated bond dissociation enthalpies (gas phase, 298.15 K, some bonds left out, from a machine-learned potential, ±2 kJ/mol)

### OCc1ccc2ccc(S)cc2n1

bond,radicals formed,bond dissociation enthalpy (kJ/mol)
C-H,OCc1ccc2ccc(S)[c]c2n1 + [H],481.3
C-H,OCc1[c]cc2ccc(S)cc2n1 + [H],475.6
C-H,OCc1ccc2c[c]c(S)cc2n1 + [H],474.9
C-H,OCc1ccc2[c]cc(S)cc2n1 + [H],473.2
C-H,OCc1c[c]c2ccc(S)cc2n1 + [H],471.6
O-H,[O]Cc1ccc2ccc(S)cc2n1 + [H],449.2
C-C,[CH2]O + Sc1ccc2cc[c]nc2c1,408.1
C-S,OCc1ccc2cc[c]cc2n1 + [SH],368.9
C-O,[OH] + [CH2]c1ccc2ccc(S)cc2n1,355.4
S-H,OCc1ccc2ccc([S])cc2n1 + [H],340.1
C-H,O[CH]c1ccc2ccc(S)cc2n1 + [H],330.0

### OOCc1ccncc1

bond,radicals formed,bond dissociation enthalpy (kJ/mol)
C-H,OOCc1[c]cncc1 + [H],473.9
C-H,OOCc1c[c]ncc1 + [H],450.0
O-H,[O]OCc1ccncc1 + [H],363.0
C-O,[O]O + [CH2]c1ccncc1,241.5
O-O,[OH] + [O]Cc1ccncc1,184.6

### CSC1CCC(O)C1

bond,radicals formed,bond dissociation enthalpy (kJ/mol)
O-H,CSC1CCC([O])C1 + [H],439.6
C-H,CSC1[CH]C(O)CC1 + [H],405.8
C-H,CSC1[CH]CC(O)C1 + [H],405.4
C-H,CSC1C[CH]C(O)C1 + [H],405.1
C-H,CSC1CC[C](O)C1 + [H],395.1
C-H,[CH2]SC1CCC(O)C1 + [H],392.7
C-O,CSC1C[CH]CC1 + [OH],391.3
C-H,CS[C]1CCC(O)C1 + [H],382.1
C-S,[CH3] + OC1CCC([S])C1,308.7
C-S,C[S] + OC1C[CH]CC1,295.2